Effects of one substituent, calculated (isolated molecules, 298.15 K, ±0.02 eV)

Bond dissociation enthalpy

| substituent | molecule | product | bond dissociation enthalpy (eV) |
| --- | --- | --- | --- |
| 4-nitrophenyl | COC(O)(CC(=O)O)Cc1ccc([N+](=O)[O-])cc1 | COC([O])(CC(=O)O)Cc1ccc([N+](=O)[O-])cc1 + [H] | 4.712 |
| 4-aminophenyl | COC(O)(CC(=O)O)Cc1ccc(N)cc1 | COC([O])(CC(=O)O)Cc1ccc(N)cc1 + [H] | 4.715 |
| 2-hydroxyethyl | COC(O)(CCCO)CC(=O)O | COC([O])(CCCO)CC(=O)O + [H] | 4.735 |
| phenoxy | COC(O)(COc1ccccc1)CC(=O)O | COC([O])(COc1ccccc1)CC(=O)O + [H] | 4.756 |
| H | COC(C)(O)CC(=O)O | COC(C)([O])CC(=O)O + [H] | 4.786 |

| substituent | molecule | product | bond dissociation enthalpy (eV) |
| --- | --- | --- | --- |
| H | COC(C)(O)OC(F)(F)F | C[O] + C[C](O)OC(F)(F)F | 4.002 |
| fluoro | COC(O)(CF)OC(F)(F)F | C[O] + O[C](CF)OC(F)(F)F | 4.031 |
| difluoromethyl | COC(O)(CC(F)F)OC(F)(F)F | C[O] + O[C](CC(F)F)OC(F)(F)F | 4.036 |
| carbamoyl | COC(O)(CC(N)=O)OC(F)(F)F | C[O] + NC(=O)C[C](O)OC(F)(F)F | 4.043 |
| mercapto | COC(O)(CS)OC(F)(F)F | C[O] + O[C](CS)OC(F)(F)F | 4.043 |

Proton affinity

| substituent | molecule | product | proton affinity (eV) |
| --- | --- | --- | --- |
| fluoro | O=CCC(=O)F | O=C(F)CC=[OH+] | 7.951 |
| formyl | O=CCC(=O)C=O | O=CC(=O)CC=[OH+] | 8.218 |
| fluoromethyl | O=CCC(=O)CF | O=C(CF)CC=[OH+] | 8.397 |
| chloromethyl | O=CCC(=O)CCl | O=C(CCl)CC=[OH+] | 8.415 |
| carboxymethyl | O=CCC(=O)CC(=O)O | O=C(O)CC(=O)CC=[OH+] | 8.617 |